**Conformers of OC[C@@H]1C[C@@H](S)CO1 (computed, gas phase, atoms numbered as in the SMILES, hydrogens last, from a machine-learned potential, ±0.4 kJ/mol)**

{"conformer": "1", "shape": "H9-O1-C2-C3 58°; O1-C2-C3-C4 56°; C4-C5-S6-H16 -174°", "energy_above_the_lowest_kj_per_mol": 0.00}
{"conformer": "2", "shape": "H9-O1-C2-C3 60°; O1-C2-C3-C4 60°; C4-C5-S6-H16 69°", "energy_above_the_lowest_kj_per_mol": 1.36}
{"conformer": "3", "shape": "H9-O1-C2-C3 -50°; O1-C2-C3-C4 177°; C4-C5-S6-H16 67°", "energy_above_the_lowest_kj_per_mol": 2.32}
{"conformer": "4", "shape": "H9-O1-C2-C3 60°; O1-C2-C3-C4 56°; C4-C5-S6-H16 -71°", "energy_above_the_lowest_kj_per_mol": 2.40}
{"conformer": "5", "shape": "H9-O1-C2-C3 -50°; O1-C2-C3-C4 173°; C4-C5-S6-H16 -177°", "energy_above_the_lowest_kj_per_mol": 2.96}